## Calculated reaction energies (isolated molecules, 298.15 K, from a machine-learned potential, ±0.7 kcal/mol)

reaction: reaction enthalpy (kcal/mol), ΔG (kcal/mol)
O=C(OC[N+](=O)[O-])C(O)[N+](=O)[O-] + 3 hydrogen ([H][H]) = NCOC(=O)C(O)[N+](=O)[O-] + 2 water (O): -114.4, -111.3
O=C(OC[N+](=O)[O-])C(O)[N+](=O)[O-] + methane (C) = CC(O)[N+](=O)[O-] + O=COC[N+](=O)[O-]: -0.5, -2.8